Calculated positions (bohr), displacements from the relaxed shape (bohr), forces (hartree/bohr, ±0.00018) and work on the way back, half of force times distance (hartree), distorted molecules. Atoms in the order of the SMILES, hydrogens last

## CC#CC1=C[C@H]1c1ccccc1

22
positions, displacements, forces, work
C -3.668 -5.989 5.271 0.000 0.000 0.000 -0.0005 -0.0004 0.0005 0.0000
C -2.013 -5.052 3.280 0.000 0.000 0.000 0.0032 0.0020 -0.0036 0.0000
C -0.646 -4.290 1.615 0.000 0.000 0.000 0.0263 0.0115 -0.0378 0.0000
C 1.037 -3.321 -0.421 0.079 -0.001 -0.180 -0.1045 -0.0195 0.1995 0.0221
C 1.946 -3.337 -2.491 0.000 0.000 0.000 0.0637 -0.0051 -0.1531 0.0000
C 2.700 -1.135 -0.867 0.000 0.000 0.000 0.0118 0.0131 -0.0044 0.0000
C 1.665 1.444 -1.315 0.000 0.000 0.000 -0.0014 -0.0025 -0.0003 0.0000
C -0.741 1.813 -2.335 0.000 0.000 0.000 0.0008 0.0008 0.0003 0.0000
C -1.662 4.239 -2.737 0.000 0.000 0.000 0.0000 -0.0003 0.0001 0.0000
C -0.198 6.335 -2.122 0.000 0.000 0.000 0.0006 -0.0003 0.0003 0.0000
C 2.198 5.984 -1.098 0.000 0.000 0.000 -0.0011 -0.0001 -0.0004 0.0000
C 3.114 3.555 -0.699 0.000 0.000 0.000 0.0008 0.0000 0.0002 0.0000
H -3.351 -4.968 7.025 0.000 0.000 0.000 0.0001 0.0002 0.0004 0.0000
H -5.641 -5.759 4.736 0.000 0.000 0.000 0.0001 0.0001 -0.0001 0.0000
H -3.326 -7.989 5.611 0.000 0.000 0.000 0.0001 0.0003 0.0000 0.0000
H 2.093 -4.182 -4.328 0.000 0.000 0.000 0.0015 0.0011 -0.0009 0.0000
H 4.576 -1.139 -0.028 0.000 0.000 0.000 -0.0008 -0.0012 -0.0003 0.0000
H -1.894 0.192 -2.808 0.000 0.000 0.000 -0.0004 -0.0001 -0.0002 0.0000
H -3.528 4.494 -3.526 0.000 0.000 0.000 -0.0002 0.0001 -0.0001 0.0000
H -0.917 8.220 -2.433 0.000 0.000 0.000 -0.0001 0.0002 -0.0001 0.0000
H 3.348 7.600 -0.610 0.000 0.000 0.000 0.0002 0.0000 0.0000 0.0000
H 4.980 3.286 0.097 0.000 0.000 0.000 -0.0002 0.0001 -0.0001 0.0000

Sum of the work: 0.0221 hartree. Energy above the relaxed shape: 0.0207 hartree

## N#CC/N=C/OC(F)(F)F

13
positions, displacements, forces, work
N -4.436 1.576 -5.114 0.000 0.000 0.000 -0.0007 -0.0002 -0.0002 0.0000
C -3.737 0.301 -3.486 0.000 0.000 0.000 0.0066 0.0014 0.0053 0.0000
C -2.848 -1.377 -1.465 0.000 0.000 0.000 0.0282 0.0042 0.0105 0.0000
N -0.626 -0.283 0.002 0.253 -0.129 -0.002 -0.3330 0.1431 -0.0153 0.0513
C 1.232 -1.231 -0.018 0.000 0.000 0.000 0.2655 -0.1478 -0.0111 0.0000
O 3.288 -0.380 1.275 0.000 0.000 0.000 0.0217 0.0038 0.0101 0.0000
C 3.086 1.762 2.721 0.000 0.000 0.000 0.0017 -0.0074 -0.0045 0.0000
F 2.519 3.770 1.355 0.000 0.000 0.000 -0.0005 0.0020 -0.0001 0.0000
F 5.327 2.104 3.761 0.000 0.000 0.000 0.0002 0.0014 0.0009 0.0000
F 1.392 1.509 4.540 0.000 0.000 0.000 -0.0010 0.0009 0.0015 0.0000
H -4.439 -1.776 -0.222 0.000 0.000 0.000 0.0054 0.0031 0.0040 0.0000
H -2.244 -3.158 -2.326 0.000 0.000 0.000 -0.0021 -0.0002 -0.0008 0.0000
H 1.737 -2.948 -1.027 0.000 0.000 0.000 0.0081 -0.0043 -0.0002 0.0000

Sum of the work: 0.0513 hartree. Energy above the relaxed shape: 0.0444 hartree